Calculated reaction enthalpies from bond strengths (gas phase, 298.15 K, bond dissociation enthalpies in kJ/mol, machine-learned potential, ±2 kJ/mol):

O=[N+]([O-])c1ccc(-n2cccc2)cc1 + hydrogen, [H][H] → c1ccc(-n2cccc2)cc1 + O=[NH+][O-]: ΔH -23.5 kJ/mol
  broken: C-N in O=[N+]([O-])c1ccc(-n2cccc2)cc1 310.2, H-H in hydrogen, [H][H] 435.4
  formed: C-H in c1ccc(-n2cccc2)cc1 474.6, N-H in O=[NH+][O-] 294.5